Computed electron affinities of radicals (gas phase, 298.15 K, ±1.9 kJ/mol)

radical	anion	electron affinity (kJ/mol)
O=C(O)N([S])C1CCC1	O=C(O)N([S-])C1CCC1	237.0
O=C(O)N(O)[S]	O=C(O)N(O)[S-]	246.1
[O]B(O)N(O)C(=O)O	O=C(O)N(O)B([O-])O	398.0
[O]C(=O)N(O)B(O)O	O=C([O-])N(O)B(O)O	447.9